Enthalpies of homolysis, computed (gas phase, 298.15 K, from a machine-learned potential, ±0.5 kcal/mol)

CC(=O)NC1OC1CN

| bond | radicals formed | enthalpy of homolysis (kcal/mol) |
| --- | --- | --- |
| C-C | methyl radical, [CH3] + NCC1OC1N[C]=O | 88.8 |
| C-N | acetyl radical, C[C]=O + [NH]C1OC1CN | 94.5 |
| C-N | CC([NH])=O + NCC1[CH]O1 | 105.6 |
| C-C | CC(=O)NC1[CH]O1 + [CH2]N | 91.1 |
| C-N | [CH2]C1OC1NC(C)=O + amino radical, [NH2] | 86.5 |
| C-H | [CH2]C(=O)NC1OC1CN + hydrogen atom, [H] | 101.1 |
| N-H | CC(=O)[N]C1OC1CN + hydrogen atom, [H] | 108.3 |
| C-H | CC(=O)N[C]1OC1CN + hydrogen atom, [H] | 104.1 |
| C-H | CC(=O)NC1O[C]1CN + hydrogen atom, [H] | 101.1 |
| C-H | CC(=O)NC1OC1[CH]N + hydrogen atom, [H] | 89.5 |
| N-H | CC(=O)NC1OC1C[NH] + hydrogen atom, [H] | 102.0 |

CN(C)c1cocc1O

| bond | radicals formed | enthalpy of homolysis (kcal/mol) |
| --- | --- | --- |
| C-N | methyl radical, [CH3] + C[N]c1cocc1O | 65.1 |
| C-N | C[N]C + Oc1[c]coc1 | 101.2 |
| C-O | CN(C)c1[c]coc1 + hydroxyl radical, [OH] | 113.0 |
| C-H | [CH2]N(C)c1cocc1O + hydrogen atom, [H] | 92.3 |
| C-H | CN(C)c1[c]occ1O + hydrogen atom, [H] | 118.8 |
| C-H | CN(C)c1co[c]c1O + hydrogen atom, [H] | 120.9 |
| O-H | CN(C)c1cocc1[O] + hydrogen atom, [H] | 79.0 |

N=CCC(F)F

| bond | radicals formed | enthalpy of homolysis (kcal/mol) |
| --- | --- | --- |
| C-C | [CH]=N + [CH2]C(F)F | 90.5 |
| C-C | [CH2]C=N + F[CH]F | 84.4 |
| C-F | N=CC[CH]F + fluorine atom, [F] | 121.0 |
| N-H | [N]=CCC(F)F + hydrogen atom, [H] | 90.6 |
| C-H | N=[C]CC(F)F + hydrogen atom, [H] | 96.5 |
| C-H | N=C[CH]C(F)F + hydrogen atom, [H] | 92.5 |
| C-H | N=CC[C](F)F + hydrogen atom, [H] | 101.8 |